Enthalpies of isomers of C11H8N2O3, computed (isolated molecules, 298.15 K, machine-learned potential, ±0.3 kcal/mol):

{"isomer": "C#CCC(=O)/N=C/c1ccc([N+](=O)[O-])cc1", "enthalpy_above_the_lowest_of_these_kcal_per_mol": 0.0}
{"isomer": "C#CCC(=O)/N=C\\c1ccc([N+](=O)[O-])cc1", "enthalpy_above_the_lowest_of_these_kcal_per_mol": 2.9}